Calculated conformers (gas phase, atoms numbered as in the SMILES, hydrogens last, ±0.004 eV)

**OCC[C@H](CCc1csnn1)c1ccncc1**

{"conformer": "1", "shape": "H18-O1-C2-C3 179°; O1-C2-C3-C4 58°; C2-C3-C4-C5 -175°; C3-C4-C5-C6 176°; C4-C5-C6-C7 79°", "relative_energy_ev": 0.000}
{"conformer": "2", "shape": "H18-O1-C2-C3 -78°; O1-C2-C3-C4 62°; C2-C3-C4-C5 -86°; C3-C4-C5-C6 161°; C4-C5-C6-C7 -61°; hydrogen bond O1-H···N11 2.10 Å", "relative_energy_ev": 0.016}
{"conformer": "3", "shape": "H18-O1-C2-C3 -179°; O1-C2-C3-C4 59°; C2-C3-C4-C5 -178°; C3-C4-C5-C6 175°; C4-C5-C6-C7 179°", "relative_energy_ev": 0.048}
{"conformer": "4", "shape": "H18-O1-C2-C3 68°; O1-C2-C3-C4 59°; C2-C3-C4-C5 -174°; C3-C4-C5-C6 177°; C4-C5-C6-C7 -177°", "relative_energy_ev": 0.067}
{"conformer": "5", "shape": "H18-O1-C2-C3 70°; O1-C2-C3-C4 176°; C2-C3-C4-C5 -174°; C3-C4-C5-C6 171°; C4-C5-C6-C7 -68°", "relative_energy_ev": 0.087}

**CC(C)(C)c1cccc(C(N)=O)c1/C=N/O**

{"conformer": "1", "shape": "C1-C2-C5-C6 136°; C8-C9-C10-N11 41°; C9-C10-N11-H29 173°; C9-C13-C14-N15 89°; C14-N15-O16-H32 178°", "relative_energy_ev": 0.000}
{"conformer": "2", "shape": "C1-C2-C5-C6 -127°; C8-C9-C10-N11 53°; C9-C10-N11-H29 24°; C9-C13-C14-N15 55°; C14-N15-O16-H32 179°", "relative_energy_ev": 0.015}
{"conformer": "3", "shape": "C1-C2-C5-C6 -134°; C8-C9-C10-N11 -143°; C9-C10-N11-H29 8°; C9-C13-C14-N15 -101°; C14-N15-O16-H32 178°", "relative_energy_ev": 0.026}
{"conformer": "4", "shape": "C1-C2-C5-C6 131°; C8-C9-C10-N11 -120°; C9-C10-N11-H29 -24°; C9-C13-C14-N15 -67°; C14-N15-O16-H32 177°; hydrogen bond N11-H···N15 2.13 Å", "relative_energy_ev": 0.068}
{"conformer": "5", "shape": "C1-C2-C5-C6 -101°; C8-C9-C10-N11 -32°; C9-C10-N11-H29 -173°; C9-C13-C14-N15 115°; C14-N15-O16-H32 175°", "relative_energy_ev": 0.099}